## Conformers, calculated (isolated molecules, atoms numbered as in the SMILES, hydrogens last, ±0.4 kJ/mol)

### C#CC/C=C\CO[C@@H](C=C)C(=O)O

conformer: shape | energy above the lowest (kJ/mol)
1: C2-C3-C4-C5 -67°; C4-C5-C6-O7 130°; C5-C6-O7-C8 -69°; C6-O7-C8-C9 147°; O7-C8-C9-C10 -5°; hydrogen bond O13-H···O7 1.95 Å | 0.0
2: C2-C3-C4-C5 111°; C4-C5-C6-O7 -106°; C5-C6-O7-C8 69°; C6-O7-C8-C9 81°; O7-C8-C9-C10 7°; hydrogen bond O13-H···O7 1.89 Å | 0.2
3: C2-C3-C4-C5 -108°; C4-C5-C6-O7 112°; C5-C6-O7-C8 -64°; C6-O7-C8-C9 165°; O7-C8-C9-C10 -1° | 2.0
4: C2-C3-C4-C5 -79°; C4-C5-C6-O7 -2°; C5-C6-O7-C8 168°; C6-O7-C8-C9 163°; O7-C8-C9-C10 3°; hydrogen bond O13-H···O7 2.14 Å | 3.2
5: C2-C3-C4-C5 60°; C4-C5-C6-O7 -104°; C5-C6-O7-C8 177°; C6-O7-C8-C9 81°; O7-C8-C9-C10 -114°; hydrogen bond O13-H···O7 1.89 Å | 6.5

### C[C@@H](O[N+](=O)[O-])c1ccc(N)cc1

1: C1-C2-O3-N4 -168°; C2-O3-N4-O5 10°; C1-C2-C7-C8 -64°; C9-C10-N11-H20 -157° | 0.0
2: C1-C2-O3-N4 -76°; C2-O3-N4-O5 -7°; C1-C2-C7-C8 121°; C9-C10-N11-H20 157° | 4.5
3: C1-C2-O3-N4 72°; C2-O3-N4-O5 174°; C1-C2-C7-C8 -7°; C9-C10-N11-H20 -156° | 12.9

### COC(=O)c1csnc1CC=O

1: C1-O2-C3-O4 -1°; O2-C3-C5-C6 8°; N8-C9-C10-C11 -112°; C9-C10-C11-O12 5° | 0.0
2: C1-O2-C3-O4 0°; O2-C3-C5-C6 3°; N8-C9-C10-C11 104°; C9-C10-C11-O12 -141° | 5.3
3: C1-O2-C3-O4 3°; O2-C3-C5-C6 -171°; N8-C9-C10-C11 -112°; C9-C10-C11-O12 0° | 5.4
4: C1-O2-C3-O4 0°; O2-C3-C5-C6 -1°; N8-C9-C10-C11 -16°; C9-C10-C11-O12 133° | 7.5
5: C1-O2-C3-O4 0°; O2-C3-C5-C6 -2°; N8-C9-C10-C11 81°; C9-C10-C11-O12 141° | 9.4

### C=C/C=C(/COC)C(=O)S(C)(=O)=O

1: C1-C2-C3-C4 -179°; C3-C4-C5-O6 2°; C4-C5-O6-C7 -179°; C3-C4-C8-O9 17°; C4-C8-S10-C11 179° | 0.0
2: C1-C2-C3-C4 179°; C3-C4-C5-O6 -17°; C4-C5-O6-C7 -81°; C3-C4-C8-O9 -3°; C4-C8-S10-C11 176° | 2.9
3: C1-C2-C3-C4 -180°; C3-C4-C5-O6 120°; C4-C5-O6-C7 -71°; C3-C4-C8-O9 135°; C4-C8-S10-C11 -148° | 5.2
4: C1-C2-C3-C4 180°; C3-C4-C5-O6 137°; C4-C5-O6-C7 162°; C3-C4-C8-O9 -23°; C4-C8-S10-C11 -141° | 5.3
5: C1-C2-C3-C4 179°; C3-C4-C5-O6 -141°; C4-C5-O6-C7 -164°; C3-C4-C8-O9 44°; C4-C8-S10-C11 -128° | 5.8

### CC(=O)CC#CC[N+](=O)[O-]

1: C1-C2-C4-C5 40°; C6-C7-N8-O9 -180° | 0.0
2: C1-C2-C4-C5 54°; C6-C7-N8-O9 -89° | 6.3
3: C1-C2-C4-C5 -180°; C6-C7-N8-O9 89° | 7.1

### C[Si](C)(C)O/C=C/[C@@H]1CO1

1: C1-Si2-O5-C6 58°; Si2-O5-C6-C7 -177°; C6-C7-C8-C9 -158° | 0.0
2: C1-Si2-O5-C6 -60°; Si2-O5-C6-C7 -174°; C6-C7-C8-C9 73° | 2.1
3: C1-Si2-O5-C6 62°; Si2-O5-C6-C7 -164°; C6-C7-C8-C9 74° | 2.3
4: C1-Si2-O5-C6 0°; Si2-O5-C6-C7 -178°; C6-C7-C8-C9 72° | 4.7